Distorted molecules: calculated positions (pm) and forces (nN, ±0.014); atoms in the order of the SMILES, hydrogens last

CC(=O)N/C=C/O

Energy above the relaxed shape: 326 zJ

atom x y z Fx Fy Fz
C1 226.5 -114.8 31.1 -2.412 1.167 5.578
C2 134.7 -22.3 -39.3 -4.524 -4.369 9.240
O3 159.3 29.8 -139.1 1.317 4.272 -7.181
N4 8.7 -15.6 29.3 2.499 1.684 -4.025
C5 -87.1 66.2 -32.9 -10.499 -0.046 5.084
C6 -227.4 78.8 17.4 19.746 -11.203 4.642
O7 -317.8 148.6 -20.4 -11.249 10.176 -7.485
H8 223.5 -202.8 -21.8 0.653 -3.455 -1.748
H9 320.6 -71.0 37.3 2.849 0.682 -0.308
H10 194.0 -135.1 141.1 0.713 0.393 -3.100
H11 -3.3 -68.5 113.5 -0.474 0.367 -0.081
H12 -69.8 114.5 -123.7 1.785 0.776 -1.875
H13 -242.8 14.9 110.8 -0.598 1.799 -1.974
H14 -305.5 201.6 -106.3 0.193 -2.244 3.236

Bond to hydrogen, length, relaxed length, force on H away from its neighbour:
C1–H8 102.7 108.9 3.841
C1–H9 104.0 108.7 2.847
C1–H10 116.5 108.8 -3.195
N4–H11 100.2 100.3 -0.205
C5–H12 104.3 107.9 2.288
C6–H13 114.2 108.0 -2.540
O7–H14 101.7 96.1 -3.880

c1cc(CC2CC2)cc(-c2ccco2)c1

Energy above the relaxed shape: 83 zJ

atom x y z Fx Fy Fz
C1 -95.7 -266.9 -26.8 4.372 2.344 0.789
C2 38.7 -235.9 12.5 -2.033 -0.794 -0.037
C3 72.8 -107.7 52.6 1.278 -1.676 0.599
C4 211.7 -74.9 100.7 0.226 0.018 -3.732
C5 299.5 -41.5 -21.8 1.247 2.050 1.342
C6 424.6 46.4 0.7 -3.776 -0.499 -1.263
C7 304.4 100.2 -77.3 -1.421 -0.157 6.067
C8 -21.6 -10.4 46.5 -3.009 3.013 -0.007
C9 -154.0 -33.4 3.7 0.720 -2.298 -0.780
C10 -253.8 71.7 -6.7 2.133 -0.545 1.080
C11 -381.4 75.7 -46.4 -3.316 -2.309 -1.797
C12 -431.0 208.4 -26.3 -0.498 -0.376 -0.744
C13 -325.5 275.2 23.1 1.455 1.736 1.262
O14 -214.8 193.0 39.1 -1.721 1.935 -0.318
C15 -188.0 -166.9 -34.5 -1.171 2.175 0.456
H16 -115.3 -363.9 -57.6 -0.923 -2.565 -0.653
H17 112.8 -314.0 18.1 0.048 -0.289 -0.101
H18 254.3 -158.1 151.6 0.537 -1.074 0.785
H19 213.3 10.1 164.6 -0.279 1.104 1.031
H20 311.8 -118.8 -94.7 -0.068 -0.648 -0.331
H21 440.3 84.6 98.6 0.268 0.342 0.835
H22 508.0 23.4 -57.8 1.994 -0.485 -0.840
H23 241.2 174.2 -21.1 1.099 -1.235 -1.164
H24 307.8 115.6 -178.7 0.447 0.372 -3.392
H25 5.2 90.2 78.6 -0.188 -0.244 -0.166
H26 -438.7 -9.0 -89.8 0.975 1.349 0.795
H27 -530.3 247.0 -52.0 1.142 -0.324 0.427
H28 -313.7 379.4 54.1 0.165 -1.050 -0.240
H29 -289.4 -189.2 -67.1 0.299 0.137 0.094

Bond to hydrogen, length, relaxed length, force on H away from its neighbour:
C1–H16 103.6 108.0 2.769
C2–H17 107.8 108.2 0.237
C4–H18 106.4 109.2 1.430
C4–H19 106.4 109.2 1.498
C5–H20 107.0 108.3 0.686
C6–H21 106.3 108.1 0.932
C6–H22 104.4 107.8 2.170
C7–H23 112.4 108.0 -2.013
C7–H24 102.6 108.1 3.422
C8–H25 108.9 108.0 -0.320
C11–H26 111.1 107.5 -1.842
C12–H27 109.6 107.5 -1.249
C13–H28 109.4 107.4 -1.051
C15–H29 108.8 108.1 -0.335

CC(=O)/C(C)=C/C(F)(F)F

Energy above the relaxed shape: 28 zJ

atom x y z Fx Fy Fz
C1 -237.6 -5.0 -62.8 0.738 -1.178 -0.083
C2 -129.8 -94.7 -3.5 0.101 0.910 -0.722
O3 -151.3 -209.9 27.6 -0.167 0.058 0.044
C4 8.2 -38.8 14.5 1.818 1.699 0.541
C5 108.6 -135.7 73.7 -0.959 0.438 -1.516
C6 37.5 91.4 -16.9 -2.410 -3.845 0.751
C7 168.4 155.9 -1.3 -0.619 0.277 1.427
F8 259.4 93.2 -70.6 2.042 -0.563 -1.467
F9 160.8 282.5 -43.7 0.511 0.100 0.340
F10 211.6 154.9 126.8 -0.282 0.638 -0.436
H11 -327.9 -62.7 -67.6 -0.631 -0.410 -0.209
H12 -209.8 28.7 -162.7 0.013 0.049 0.163
H13 -255.3 79.3 0.7 0.008 0.980 0.486
H14 116.7 -220.5 5.4 0.121 -0.015 0.415
H15 75.1 -170.1 168.8 -0.778 -0.724 0.928
H16 204.0 -91.6 90.3 1.069 0.579 -0.275
H17 -40.0 150.1 -59.4 -0.577 1.006 -0.386

Bond to hydrogen, length, relaxed length, force on H away from its neighbour:
C1–H11 107.3 108.6 0.761
C1–H12 109.0 108.9 -0.131
C1–H13 107.0 109.0 1.059
C5–H14 109.2 108.8 -0.239
C5–H15 106.5 108.9 1.307
C5–H16 106.4 108.4 1.156
C6–H17 106.1 107.9 1.133

CS(=O)(=O)OCC(F)F

Energy above the relaxed shape: 80 zJ

atom x y z Fx Fy Fz
C1 -220.1 36.3 116.1 -0.281 0.177 -0.108
S2 -77.5 91.8 31.0 -2.177 5.274 -6.556
O3 -117.7 189.6 -84.6 2.429 -6.006 6.993
O4 23.0 131.9 123.9 0.009 0.260 -0.097
O5 -36.4 -48.5 -31.8 -0.213 0.268 -0.036
C6 79.9 -46.0 -115.8 0.126 0.047 -0.175
C7 204.1 -75.3 -35.0 0.066 -0.021 0.039
F8 309.4 -73.2 -120.6 -0.043 -0.001 0.020
F9 196.1 -200.0 17.3 -0.010 0.003 -0.003
H10 -259.6 123.0 168.4 0.025 -0.016 -0.054
H11 -291.6 -0.8 43.4 0.011 0.022 -0.007
H12 -190.7 -40.8 186.5 0.122 -0.004 -0.029
H13 89.3 50.3 -165.8 -0.043 0.006 0.012
H14 66.1 -124.5 -189.6 -0.013 0.000 0.013
H15 222.0 -4.9 45.9 -0.006 -0.004 -0.015

Bond to hydrogen, length, relaxed length, force on H away from its neighbour:
C1–H10 108.7 108.7 -0.048
C1–H11 108.5 108.5 -0.010
C1–H12 108.5 108.5 0.017
C6–H13 108.9 108.9 -0.004
C6–H14 108.6 108.6 -0.007
C7–H15 108.7 108.7 -0.015

N#Cc1ccc(/N=C/C=C\CO)cc1

Energy above the relaxed shape: 72 zJ

atom x y z Fx Fy Fz
N1 398.4 -295.8 -344.6 2.308 -1.693 -1.755
C2 320.9 -241.1 -281.2 -1.968 1.459 1.293
C3 223.7 -169.6 -206.4 -0.164 2.048 2.507
C4 263.9 -75.7 -105.9 0.513 -1.289 -1.246
C5 167.7 -7.6 -32.2 2.922 0.368 0.378
C6 34.5 -33.0 -52.2 -3.347 0.052 -0.526
N7 -58.4 40.6 26.6 -0.414 -0.344 0.114
C8 -161.8 -20.4 76.1 4.235 -1.762 -2.309
C9 -258.5 41.5 156.8 -1.210 2.155 1.083
C10 -244.6 158.1 223.9 0.319 -0.794 -0.152
C11 -119.5 241.8 230.9 1.651 -3.227 0.020
O12 -90.6 303.9 110.7 -1.038 4.626 1.699
C13 -10.3 -120.4 -155.2 5.354 0.995 2.260
C14 87.2 -188.7 -227.1 -0.293 0.703 0.308
H15 371.4 -59.1 -86.7 -1.235 -0.146 -0.299
H16 205.3 64.6 42.1 -1.050 -0.650 -0.564
H17 -166.9 -129.1 57.3 -0.660 0.550 0.249
H18 -351.8 -9.8 158.9 -1.033 -0.390 0.447
H19 -329.4 191.5 280.1 -0.572 0.265 0.345
H20 -129.3 316.2 306.8 -0.070 0.844 0.589
H21 -32.5 173.4 258.9 -1.556 1.075 -0.097
H22 -65.3 240.1 49.4 1.022 -3.280 -2.416
H23 -110.3 -137.7 -170.1 -3.373 -0.398 -0.678
H24 55.3 -255.6 -302.0 -0.339 -1.167 -1.245

Bond to hydrogen, length, relaxed length, force on H away from its neighbour:
C4–H15 110.5 108.0 -1.276
C5–H16 110.2 108.1 -1.164
C8–H17 110.4 109.4 -0.553
C9–H18 106.5 108.2 1.102
C10–H19 107.1 108.2 0.717
C11–H20 106.7 108.7 1.014
C11–H21 114.2 109.5 -1.854
O12–H22 92.0 96.7 4.164
C13–H23 102.6 108.0 3.454
C14–H24 105.4 108.1 1.729

N[C@@H](Br)C[N+](=O)[O-]

Energy above the relaxed shape: 114 zJ

atom x y z Fx Fy Fz
N1 -29.9 89.0 -122.0 -1.773 3.889 -1.594
C2 -17.9 82.5 17.7 1.665 -1.428 1.434
Br3 -160.0 171.9 130.1 0.097 -0.358 -0.492
C4 -15.4 -66.5 61.0 5.032 3.836 4.919
N5 105.3 -132.7 8.2 0.516 -2.184 -5.828
O6 215.6 -77.6 24.9 -2.701 -2.311 -0.124
O7 78.5 -233.0 -72.7 2.292 4.531 4.424
H8 -31.4 192.0 -152.6 0.201 -3.529 0.726
H9 -118.1 46.7 -157.3 1.454 0.551 0.771
H10 74.8 133.0 55.5 -1.514 -0.768 -0.987
H11 -0.7 -74.9 171.6 -0.646 0.550 -1.333
H12 -94.3 -121.7 33.4 -4.626 -2.780 -1.914

Bond to hydrogen, length, relaxed length, force on H away from its neighbour:
N1–H8 107.5 100.8 -3.592
N1–H9 104.0 101.0 -1.719
C2–H10 112.1 108.3 -1.930
C4–H11 111.9 108.6 -1.444
C4–H12 100.2 108.5 5.703

COC(=O)c1cccc(CO)c1

Energy above the relaxed shape: 109 zJ

atom x y z Fx Fy Fz
C1 -57.0 -105.2 -403.0 -0.072 -0.071 0.010
O2 -86.9 -85.4 -264.5 0.013 -0.025 -0.161
C3 13.6 -31.5 -193.7 -0.426 -0.211 -0.051
O4 120.1 -2.1 -242.0 0.087 0.033 -0.064
C5 -21.6 -12.5 -50.5 3.475 1.577 0.238
C6 -143.9 -53.5 1.8 0.573 0.335 0.374
C7 -170.6 -33.7 137.0 -0.027 -0.019 -0.006
C8 -76.3 27.0 218.8 0.298 -0.061 -0.733
C9 46.5 68.6 166.8 2.523 0.374 -3.071
C10 147.5 135.3 256.5 -0.115 -0.049 0.247
O11 167.8 65.0 378.1 0.077 -0.031 0.096
C12 84.5 51.6 27.0 -15.686 -4.992 7.258
H13 -32.1 -10.6 -450.2 0.001 0.023 -0.013
H14 -147.1 -147.4 -446.2 0.043 0.018 -0.007
H15 26.7 -173.7 -414.1 -0.001 0.007 -0.005
H16 -216.6 -100.5 -62.4 0.080 0.018 -0.081
H17 -265.2 -65.8 178.2 -0.016 0.002 0.004
H18 -96.7 41.9 323.9 0.104 0.043 0.001
H19 112.2 233.8 286.1 0.008 0.085 0.043
H20 241.6 148.4 202.3 -0.021 0.006 0.042
H21 197.3 -23.7 356.2 -0.025 0.046 0.000
H22 167.8 77.9 -11.0 9.107 2.889 -4.122

Bond to hydrogen, length, relaxed length, force on H away from its neighbour:
C1–H13 108.6 108.6 0.026
C1–H14 108.5 108.5 -0.040
C1–H15 108.7 108.7 -0.005
C6–H16 107.8 107.8 -0.014
C7–H17 108.1 108.1 0.015
C8–H18 108.1 108.1 -0.013
C10–H19 108.7 108.7 0.086
C10–H20 109.4 109.4 -0.038
O11–H21 96.0 96.0 -0.050
C12–H22 95.3 108.2 10.405

CCC/C(O)=C\c1ccncc1

Energy above the relaxed shape: 37 zJ

atom x y z Fx Fy Fz
C1 47.1 268.4 -214.7 -1.070 0.218 1.872
C2 -53.7 163.4 -171.8 -1.103 -0.884 -0.439
C3 11.3 25.2 -158.8 0.536 0.268 2.399
C4 -85.1 -83.0 -118.0 0.740 0.389 -0.183
O5 -163.7 -116.8 -223.6 0.724 0.952 -0.519
C6 -92.0 -146.4 0.4 -0.444 0.863 -0.671
C7 -13.9 -114.0 118.2 0.316 -1.334 2.438
C8 16.1 -223.4 206.4 0.414 3.096 -0.510
C9 90.6 -199.7 320.0 1.100 0.739 1.244
N10 138.9 -78.6 357.9 -1.331 0.860 -1.920
C11 103.2 24.8 277.3 -0.297 -0.827 -0.082
C12 25.7 14.7 160.3 0.799 -2.941 0.548
H13 124.9 278.5 -139.0 0.061 0.144 -0.049
H14 -2.2 363.9 -227.7 0.056 0.395 0.000
H15 92.6 241.6 -306.1 0.873 -0.503 -1.696
H16 -103.9 189.4 -77.4 0.440 0.083 -0.303
H17 -135.1 153.3 -245.7 0.499 0.352 0.310
H18 52.9 -3.9 -253.7 0.426 -0.163 -0.718
H19 94.3 32.4 -83.4 -1.060 -0.391 -1.244
H20 -227.0 -180.7 -195.3 -1.074 -1.105 0.380
H21 -164.3 -226.5 11.7 0.127 -0.146 -0.082
H22 -16.7 -321.6 184.8 -0.459 -1.250 -0.482
H23 119.7 -278.6 389.7 -0.450 -0.016 -0.643
H24 136.1 123.3 306.3 0.283 0.087 0.381
H25 0.6 97.8 98.9 -0.103 1.114 -0.033

Bond to hydrogen, length, relaxed length, force on H away from its neighbour:
C1–H13 109.0 109.1 0.023
C1–H14 108.3 108.8 0.323
C1–H15 105.6 108.9 1.973
C2–H16 110.0 109.3 -0.441
C2–H17 110.4 109.1 -0.608
C3–H18 107.6 109.2 0.842
C3–H19 112.4 108.9 -1.643
O5–H20 94.3 96.1 1.584
C6–H21 108.5 108.7 0.015
C8–H22 105.8 108.1 1.401
C9–H23 109.2 108.3 -0.519
C11–H24 107.8 108.3 0.268
C12–H25 106.3 107.9 0.914